# Computed bonds broken and formed (isolated molecules, 298.15 K, bond dissociation enthalpies in kcal/mol, ±0.6 kcal/mol)

C=C(C)C=C=CCc1ccc(Cl)cc1 + F -> FCc1ccc(Cl)cc1 + C=C=CC(=C)C
Broken: C-C in C=C(C)C=C=CCc1ccc(Cl)cc1 61.0, F-H in F 136.3
Formed: C-F in FCc1ccc(Cl)cc1 98.5, C-H in C=C=CC(=C)C 84.0
ΔH = 197.3 - 182.5 = 14.8 kcal/mol

C=C(C)C=C=CCc1ccccc1 + N -> Nc1ccccc1 + C=C(C)C=C=CC
Broken: C-C in C=C(C)C=C=CCc1ccccc1 90.2, N-H in N 107.2
Formed: C-N in Nc1ccccc1 103.9, C-H in C=C(C)C=C=CC 89.1
ΔH = 197.4 - 193.0 = 4.4 kcal/mol